**Proton affinity by substituent, calculated (isolated molecules, 298.15 K, from a machine-learned potential, ±0.5 kcal/mol)**

substituent: molecule; product; proton affinity (kcal/mol)
- cyano: CS(=O)(=O)CNCC#N; CS(=O)(=O)C[NH2+]CC#N; 199.9
- chloro: CS(=O)(=O)CNCCl; CS(=O)(=O)C[NH2+]CCl; 202.4
- trifluoromethyl: CS(=O)(=O)CNCC(F)(F)F; CS(=O)(=O)C[NH2+]CC(F)(F)F; 203.6
- methylsulfonyl: CS(=O)(=O)CNCS(C)(=O)=O; CS(=O)(=O)C[NH2+]CS(C)(=O)=O; 205.6
- hydroxy: CS(=O)(=O)CNCO; CS(=O)(=O)C[NH2+]CO; 207.6
- formyl: CS(=O)(=O)CNCC=O; CS(=O)(=O)C[NH2+]CC=O; 210.8
- acetoxy: CC(=O)OCNCS(C)(=O)=O; CC(=O)OC[NH2+]CS(C)(=O)=O; 211.0
- ethynyl: C#CCNCS(C)(=O)=O; C#CC[NH2+]CS(C)(=O)=O; 211.7
- methoxy: COCNCS(C)(=O)=O; COC[NH2+]CS(C)(=O)=O; 212.3
- H: CNCS(C)(=O)=O; C[NH2+]CS(C)(=O)=O; 213.3
- acetyl: CC(=O)CNCS(C)(=O)=O; CC(=O)C[NH2+]CS(C)(=O)=O; 214.1
- vinyl: C=CCNCS(C)(=O)=O; C=CC[NH2+]CS(C)(=O)=O; 216.1
- carbamoyl: CS(=O)(=O)CNCC(N)=O; CS(=O)(=O)C[NH2+]CC(N)=O; 216.6
- ethyl: CCCNCS(C)(=O)=O; CCC[NH2+]CS(C)(=O)=O; 217.5
- dimethylamino: CN(C)CNCS(C)(=O)=O; CN(C)C[NH2+]CS(C)(=O)=O; 217.6
- isopropyl: CC(C)CNCS(C)(=O)=O; CC(C)C[NH2+]CS(C)(=O)=O; 218.3
- phenyl: CS(=O)(=O)CNCc1ccccc1; CS(=O)(=O)C[NH2+]Cc1ccccc1; 218.8
- hydroxymethyl: CS(=O)(=O)CNCCO; CS(=O)(=O)C[NH2+]CCO; 219.1
- cyclopropyl: CS(=O)(=O)CNCC1CC1; CS(=O)(=O)C[NH2+]CC1CC1; 219.2
- benzyl: CS(=O)(=O)CNCCc1ccccc1; CS(=O)(=O)C[NH2+]CCc1ccccc1; 220.8